## Computed conformers (isolated molecules, atoms numbered as in the SMILES, hydrogens last, machine-learned potential, ±0.004 eV)

### CS[C@@H]1C[C@@H](C#N)[C@H](C#CNC(C)=O)[C@@H](C)[C@H]1S(C)(=O)=O

conformer  shape                                                                                                                                                              ΔE (eV)
1          C1-S2-C3-C4 -77°; C10-N11-C12-C13 3°; C15-C17-S18-C19 -87°; S2 on C3 axial; C6 on C5 equatorial; C9 on C8 equatorial; C16 on C15 equatorial; S18 on C17 axial      0.000
2          C1-S2-C3-C4 -159°; C10-N11-C12-C13 2°; C15-C17-S18-C19 -86°; S2 on C3 axial; C6 on C5 equatorial; C9 on C8 equatorial; C16 on C15 equatorial; S18 on C17 axial     0.015
3          C1-S2-C3-C4 -73°; C10-N11-C12-C13 0°; C15-C17-S18-C19 -88°; S2 on C3 axial; C6 on C5 equatorial; C9 on C8 equatorial; C16 on C15 equatorial; S18 on C17 axial      0.045
4          C1-S2-C3-C4 -159°; C10-N11-C12-C13 -177°; C15-C17-S18-C19 -84°; S2 on C3 axial; C6 on C5 equatorial; C9 on C8 equatorial; C16 on C15 equatorial; S18 on C17 axial  0.071
5          C1-S2-C3-C4 -73°; C10-N11-C12-C13 1°; C15-C17-S18-C19 174°; S2 on C3 axial; C6 on C5 equatorial; C9 on C8 equatorial; C16 on C15 equatorial; S18 on C17 axial      0.117

### C#C[C@@H]1C[C@@H]2CC[C@@H]3NCS[C@@]23O[C@H]1NC(C)=O

conformer  shape                                                                                                                                  ΔE (eV)
1          O13-C14-N15-C16 -159°; C14-N15-C16-C17 172°; C2 on C3 axial; C6 on C5 axial; S11 on C12 axial; C8 on C12 equatorial; N15 on C14 axial  0.000
2          O13-C14-N15-C16 -97°; C14-N15-C16-C17 176°                                                                                             0.037
3          O13-C14-N15-C16 -73°; C14-N15-C16-C17 166°; C2 on C3 axial; C6 on C5 axial; S11 on C12 axial; C8 on C12 equatorial; N15 on C14 axial   0.064
4          O13-C14-N15-C16 -75°; C14-N15-C16-C17 -22°                                                                                             0.104
5          O13-C14-N15-C16 -66°; C14-N15-C16-C17 -12°; C2 on C3 axial; C6 on C5 axial; S11 on C12 axial; C8 on C12 equatorial; N15 on C14 axial   0.141

### C#C[C@@H]1C[C@@H]2CC[C@@H]3NCS[C@]23O[C@@H]1NC(C)=O

conformer  shape                                                                                                                                           ΔE (eV)
1          O13-C14-N15-C16 71°; C14-N15-C16-C17 -170°; C2 on C3 equatorial; C6 on C5 equatorial; S11 on C12 axial; C8 on C12 equatorial; N15 on C14 axial  0.000
2          O13-C14-N15-C16 66°; C14-N15-C16-C17 8°; C2 on C3 equatorial; C6 on C5 equatorial; S11 on C12 axial; C8 on C12 equatorial; N15 on C14 axial     0.052
3          O13-C14-N15-C16 92°; C14-N15-C16-C17 -170°                                                                                                      0.091
4          O13-C14-N15-C16 153°; C14-N15-C16-C17 172°                                                                                                      0.120
5          O13-C14-N15-C16 72°; C14-N15-C16-C17 18°                                                                                                        0.180

### C#C[C@@H]1C[C@@H]2CC[C@@H]3NCS[C@]23O[C@H]1NC(C)=O

conformer  shape                                                                                                                                                ΔE (eV)
1          O13-C14-N15-C16 -77°; C14-N15-C16-C17 -15°; C2 on C3 equatorial; C6 on C5 equatorial; S11 on C12 axial; C8 on C12 equatorial; N15 on C14 equatorial  0.000
2          O13-C14-N15-C16 -97°; C14-N15-C16-C17 178°; C2 on C3 equatorial; C6 on C5 equatorial; S11 on C12 axial; C8 on C12 equatorial; N15 on C14 equatorial  0.023
3          O13-C14-N15-C16 68°; C14-N15-C16-C17 -177°; C2 on C3 equatorial; C6 on C5 equatorial; S11 on C12 axial; C8 on C12 equatorial; N15 on C14 equatorial  0.049

### C#C[C@@H]1C[C@@H]2CC[C@H]3NCS[C@]23O[C@@H]1NC(C)=O

conformer  shape                                       ΔE (eV)
1          O13-C14-N15-C16 145°; C14-N15-C16-C17 176°  0.000
2          O13-C14-N15-C16 70°; C14-N15-C16-C17 17°    0.076
3          O13-C14-N15-C16 152°; C14-N15-C16-C17 171°  0.264